Calculated isomers (isolated molecules, 298.15 K)

**C9H14ClN3O2S (±3 kJ/mol)**

isomer	enthalpy above the lowest of these (kJ/mol)
CN(C)[C@H]1C[C@@H]2[C@H](O1)S[C@](Cl)(NO)[C@@H]2C#N	179
CNc1cc(Cl)c(S(C)(=O)=O)c(N)c1NC	0

**C5H8BrNO3 (±0.8 kJ/mol)**

isomer	enthalpy above the lowest of these (kJ/mol)
O=[N+]([O-])[C@H]1CCC[C@@H](Br)O1	16
O=[N+]([O-])[C@H]1CCC[C@H](Br)O1	0

**C11H12N6O4S2 (±1.4 kJ/mol)**

isomer	enthalpy above the lowest of these (kJ/mol)
O=S(=O)(c1cncc2snnc12)[C@H]1N[C@H]2CN[C@H]2[C@@H](/C=N\O)O1	0
O=S(=O)(c1cncc2snnc12)[C@H]1N[C@H]2CN[C@H]2[C@H](/C=N\O)O1	6
O=S(=O)(c1cncc2snnc12)[C@H]1N[C@H]2CN[C@@H]2[C@H](/C=N/O)O1	66
O=S(=O)(c1cncc2snnc12)[C@H]1N[C@H]2CN[C@H]2[C@@H](/C=N/O)O1	1

**C13H12O2 (±3 kJ/mol)**

isomer	enthalpy above the lowest of these (kJ/mol)
C=C/C=C(/C=O)C(=O)c1ccc(C)cc1	38
C=C/C=C(\Oc1ccccc1)C(=O)C=C	119
C#CCC(=O)CC(=O)Cc1ccccc1	102
C#CCC(=O)CC(=O)c1ccc(C)cc1	91
C=C/C=C(/C(=O)C=O)c1ccc(C)cc1	64
O=c1cc(C2CCC2)oc2ccccc12	0

**C11H19ClN3O4PS (±1.3 kJ/mol)**

isomer	enthalpy above the lowest of these (kJ/mol)
CC[P@](C)C[C@@](CNN)(OC)c1snc(OC(=O)O)c1Cl	7
CC[P@](C)C[C@](CNN)(OC)c1snc(OC(=O)O)c1Cl	0

**C10H11NS (±2 kJ/mol)**

isomer	enthalpy above the lowest of these (kJ/mol)
S/C(=C\c1ccncc1)C1CC1	0
CC#CC/C(=N\C)c1cccs1	77
Nc1ccc([C@H]2[C@@H]3[C@@H](S)[C@H]23)cc1	57
Nc1ccc(CC=C=CS)cc1	10
CS[C@H]1C=C1c1ccc(N)cc1	67
C#Cc1cc(S)cc(N(C)C)c1	59

**C9H14N6 (±3 kJ/mol)**

isomer	enthalpy above the lowest of these (kJ/mol)
NC[C@H]1CN[C@@H](/C=N/c2nccnn2)C1	0
N[C@H]1CCC[C@@H](/N=N/c2cncnn2)C1	39
N#C[C@H]1CC[C@H]1NCc1cc(NN)[nH]n1	52

**C12H18F3N3O4S2 (±4 kJ/mol)**

isomer	enthalpy above the lowest of these (kJ/mol)
C=C(S)[C@]12N[C@](C(=O)OC)(S(C)(=O)=O)N[C@H]1CCN[C@]2(F)C(F)F	12
CN[C@H]1CCSC[C@@H](S(=O)(=O)Nc2cocn2)C[C@H]1OC(F)(F)F	0